**Conformers (computed, isolated molecules, atoms numbered as in the SMILES, hydrogens last, ±0.004 eV)**

**COc1cncc(C(=O)O)c1**

conformer	shape	energy above the lowest (eV)
1	C1-O2-C3-C4 -180°; C6-C7-C8-O9 179°; C7-C8-O10-H17 180°	0.000
2	C1-O2-C3-C4 180°; C6-C7-C8-O9 1°; C7-C8-O10-H17 180°	0.028
3	C1-O2-C3-C4 1°; C6-C7-C8-O9 180°; C7-C8-O10-H17 -180°	0.034
4	C1-O2-C3-C4 0°; C6-C7-C8-O9 0°; C7-C8-O10-H17 180°	0.042
5	C1-O2-C3-C4 -180°; C6-C7-C8-O9 -165°; C7-C8-O10-H17 6°	0.244

18
COc1cncc(C(=O)O)c1 conformer 1, 0.000 eV
C -0.8438 -0.5597 2.8134
O 0.0871 0.4337 2.4178
C 0.3385 0.5288 1.0926
C 1.2637 1.5117 0.7114
N 1.6224 1.7388 -0.5435
C 1.0642 0.9826 -1.4982
C 0.1402 -0.0124 -1.2153
C -0.4765 -0.8487 -2.2714
O -1.2661 -1.7353 -2.0629
O -0.0656 -0.5188 -3.5101
C -0.2372 -0.2530 0.1078
H -0.9146 -0.4880 3.8926
H -1.8224 -0.3776 2.3675
H -0.4962 -1.5548 2.5330
H 1.7163 2.1246 1.4805
H 1.3688 1.1795 -2.5150
H -0.5225 -1.1199 -4.1114
H -0.9561 -1.0314 0.3112

18
COc1cncc(C(=O)O)c1 conformer 2, 0.028 eV
C 1.3412 -0.8859 -2.3983
O 1.1831 0.4722 -2.0271
C 0.5273 0.7093 -0.8674
C 0.3819 2.0562 -0.5093
N -0.2354 2.4637 0.5916
C -0.7437 1.5273 1.4004
C -0.6463 0.1697 1.1305
C -1.2418 -0.7851 2.0944
O -1.8254 -0.4747 3.1003
O -1.0631 -2.0731 1.7288
C 0.0028 -0.2609 -0.0294
H 1.8786 -0.8779 -3.3397
H 1.9207 -1.4305 -1.6512
H 0.3733 -1.3709 -2.5332
H 0.7945 2.8148 -1.1623
H -1.2455 1.8630 2.2963
H -1.4827 -2.6024 2.4181
H 0.0804 -1.3148 -0.2426

18
COc1cncc(C(=O)O)c1 conformer 3, 0.034 eV
C -0.5966 -0.9322 -3.1124
O -0.1280 -1.3182 -1.8314
C -0.1422 -0.3713 -0.8642
C -0.5925 0.9384 -1.0366
N -0.5901 1.8484 -0.0558
C -0.1347 1.4833 1.1380
C 0.3350 0.1944 1.4014
C 0.8457 -0.2095 2.7338
O 1.2528 -1.3102 3.0038
O 0.8119 0.7940 3.6316
C 0.3310 -0.7482 0.3870
H -0.4949 -1.8094 -3.7413
H -1.6439 -0.6301 -3.0732
H 0.0037 -0.1182 -3.5208
H -0.9703 1.2787 -1.9898
H -0.1414 2.2343 1.9140
H 1.1656 0.4279 4.4515
H 0.6888 -1.7520 0.5642

18
COc1cncc(C(=O)O)c1 conformer 4, 0.042 eV
C -0.0329 0.8049 -3.1396
O 0.4601 1.0548 -1.8342
C 0.0090 0.2465 -0.8457
C -0.9018 -0.7946 -1.0188
N -1.3226 -1.5733 -0.0133
C -0.8458 -1.3369 1.2021
C 0.0696 -0.3155 1.4695
C 0.5382 -0.1330 2.8636
O 0.1842 -0.8041 3.7986
O 1.4185 0.8806 2.9891
C 0.5053 0.4907 0.4316
H 0.4421 1.5381 -3.7816
H 0.2324 -0.1992 -3.4731
H -1.1156 0.9299 -3.1809
H -1.3142 -1.0216 -1.9910
H -1.1907 -1.9709 2.0064
H 1.6524 0.9126 3.9251
H 1.2118 1.2909 0.5921

**NCN1CCO[C@H](F)C1**

conformer	shape	energy above the lowest (eV)
1	H10-N1-C2-N3 49°; N1-C2-N3-C4 69°; C2 on N3 equatorial; F8 on C7 axial	0.000
2	H10-N1-C2-N3 -170°; N1-C2-N3-C4 66°; C2 on N3 equatorial; F8 on C7 axial	0.008
3	H10-N1-C2-N3 -95°; N1-C2-N3-C4 -62°; C2 on N3 equatorial; F8 on C7 axial	0.046
4	H10-N1-C2-N3 170°; N1-C2-N3-C4 -67°; C2 on N3 equatorial; F8 on C7 equatorial	0.075
5	H10-N1-C2-N3 -65°; N1-C2-N3-C4 63°	0.213

**CC(=O)/C=C/C=C\C=C/P(C)C**

conformer	shape	energy above the lowest (eV)
1	C1-C2-C4-C5 0°; C4-C5-C6-C7 179°; C6-C7-C8-C9 -179°; C8-C9-P10-C11 130°	0.000
2	C1-C2-C4-C5 179°; C4-C5-C6-C7 180°; C6-C7-C8-C9 -180°; C8-C9-P10-C11 -130°	0.003
3	C1-C2-C4-C5 -180°; C4-C5-C6-C7 -180°; C6-C7-C8-C9 179°; C8-C9-P10-C11 -127°	0.004
4	C1-C2-C4-C5 1°; C4-C5-C6-C7 -35°; C6-C7-C8-C9 169°; C8-C9-P10-C11 -93°	0.146

**C[Si](C)(C)c1ccccc1B(O)O**

conformer	shape	energy above the lowest (eV)
1	C1-Si2-C5-C6 -131°; C9-C10-B11-O12 -137°; C10-B11-O12-H27 179°; C10-B11-O13-H28 6°	0.000
2	C1-Si2-C5-C6 -15°; C9-C10-B11-O12 57°; C10-B11-O12-H27 5°; C10-B11-O13-H28 3°	0.078
3	C1-Si2-C5-C6 -107°; C9-C10-B11-O12 -21°; C10-B11-O12-H27 176°; C10-B11-O13-H28 179°	0.132

**CCC[C@H](C)[C@H]1C[C@@H](C(C)=O)CCCO1**

conformer	shape	energy above the lowest (eV)
1	C1-C2-C3-C4 -178°; C2-C3-C4-C5 -73°; C3-C4-C6-C7 180°; C7-C8-C9-C10 -57°	0.000
2	C1-C2-C3-C4 -176°; C2-C3-C4-C5 -69°; C3-C4-C6-C7 174°; C7-C8-C9-C10 -156°	0.007
3	C1-C2-C3-C4 58°; C2-C3-C4-C5 178°; C3-C4-C6-C7 65°; C7-C8-C9-C10 -86°	0.011
4	C1-C2-C3-C4 -176°; C2-C3-C4-C5 66°; C3-C4-C6-C7 -176°; C7-C8-C9-C10 -156°	0.013
5	C1-C2-C3-C4 -57°; C2-C3-C4-C5 -60°; C3-C4-C6-C7 -178°; C7-C8-C9-C10 -58°	0.021

**CCC[C@H](C)[C@@H]1C[C@H](C(C)=O)CCCO1**

conformer	shape	energy above the lowest (eV)
1	C1-C2-C3-C4 -174°; C2-C3-C4-C5 -56°; C3-C4-C6-C7 -54°; C7-C8-C9-C10 84°	0.000
2	C1-C2-C3-C4 -175°; C2-C3-C4-C5 -64°; C3-C4-C6-C7 -174°; C7-C8-C9-C10 59°	0.006
3	C1-C2-C3-C4 -173°; C2-C3-C4-C5 -62°; C3-C4-C6-C7 -175°; C7-C8-C9-C10 -82°	0.012
4	C1-C2-C3-C4 -60°; C2-C3-C4-C5 -53°; C3-C4-C6-C7 -59°; C7-C8-C9-C10 -84°	0.040
5	C1-C2-C3-C4 -59°; C2-C3-C4-C5 -62°; C3-C4-C6-C7 59°; C7-C8-C9-C10 -82°	0.049